## Isomers, computed (gas phase, 298.15 K, ±0.3 kcal/mol)

### C12H13NO2

{"isomer": "O=C1OC[C@@H](C2CC2)[C@H]1c1ccncc1", "relative_enthalpy_kcal_per_mol": 1.1}
{"isomer": "O=C1OC[C@@H](C2CC2)[C@@H]1c1ccncc1", "relative_enthalpy_kcal_per_mol": 0.0}

### C19H26N2O2

{"isomer": "CC(=O)N[C@@]1(CCO)CCCc2cc(/C=C\\N3CCC3)ccc21", "relative_enthalpy_kcal_per_mol": 1.2}
{"isomer": "CC(=O)N[C@@]1(CCO)CCCc2cc(/C=C/N3CCC3)ccc21", "relative_enthalpy_kcal_per_mol": 0.0}